Bond strengths (calculated, gas phase, 298.15 K, some bonds left out, ±0.02 eV)

CC1CC1C(C)(C)C

bond,radicals formed,bond dissociation enthalpy (eV)
C-C,C[C](C)C1CC1C + [CH3],3.687
C-C,CC1[CH]C1 + C[C](C)C,4.121
C-C,[CH3] + CC(C)(C)C1[CH]C1,4.255
C-H,[CH2]C1CC1C(C)(C)C + [H],4.261
C-H,[CH2]C(C)(C)C1CC1C + [H],4.414
C-H,C[C]1CC1C(C)(C)C + [H],4.567
C-H,CC1C[C]1C(C)(C)C + [H],4.575
C-H,CC1[CH]C1C(C)(C)C + [H],4.700

COc1nc(F)c[nH]1

bond,radicals formed,bond dissociation enthalpy (eV)
C-O,[CH3] + [O]c1nc(F)c[nH]1,2.304
N-H,COC1=NC(F)=C[N]1 + [H],3.625
C-H,[CH2]Oc1nc(F)c[nH]1 + [H],4.313
C-O,C[O] + Fc1c[nH][c]n1,4.801
C-H,COc1nc(F)[c][nH]1 + [H],5.122
C-F,COc1n[c]c[nH]1 + [F],5.624

O=CC(O)C(=O)OCS

bond,radicals formed,bond dissociation enthalpy (eV)
C-C,[CH]=O + O=C([CH]O)OCS,2.838
C-C,O=C[CH]O + O=[C]OCS,3.050
C-S,[CH2]OC(=O)C(O)C=O + [SH],3.245
C-H,O=C[C](O)C(=O)OCS + [H],3.289
C-O,[O]C(=O)C(O)C=O + [CH2]S,3.673
C-O,O=C[CH]C(=O)OCS + [OH],3.775
S-H,O=CC(O)C(=O)OC[S] + [H],3.805
C-H,O=[C]C(O)C(=O)OCS + [H],3.934
C-H,O=CC(O)C(=O)O[CH]S + [H],4.227
C-O,O=[C]C(O)C=O + [O]CS,4.272
O-H,[O]C(C=O)C(=O)OCS + [H],4.778

C=CCCC(C=C)SC

bond,radicals formed,bond dissociation enthalpy (eV)
C-S,C=C[CH]CCC=C + C[S],2.620
C-C,[CH2]CC=C + C=C[CH]SC,3.143
C-S,C=CCCC([S])C=C + [CH3],3.256
C-C,[CH2]C=C + [CH2]C(C=C)SC,3.266
C-H,C=CCC[C](C=C)SC + [H],3.578
C-H,C=C[CH]CC(C=C)SC + [H],3.738
C-H,[CH2]SC(C=C)CCC=C + [H],4.080
C-C,C=CCC[CH]SC + [CH]=C,4.116
C-H,C=CC[CH]C(C=C)SC + [H],4.289
C-C,[CH]=C + [CH2]CC(C=C)SC,4.385
C-H,C=[C]CCC(C=C)SC + [H],4.679
C-H,C=[C]C(CCC=C)SC + [H],4.749
C-H,[CH]=CC(CCC=C)SC + [H],4.838
C-H,[CH]=CCCC(C=C)SC + [H],4.844

COC(=O)NC(=S)NN

bond,radicals formed,bond dissociation enthalpy (eV)
N-N,COC(=O)NC([NH])=S + [NH2],2.798
C-O,[CH3] + NNC(=S)NC([O])=O,3.420
C-N,COC(=O)N[C]=S + [NH]N,3.584
N-H,COC(=O)NC(=S)N[NH] + [H],3.664
N-H,COC(=O)NC(=S)[N]N + [H],3.734
C-N,CO[C]=O + [NH]C(=S)NN,4.160
N-H,COC(=O)[N]C(=S)NN + [H],4.240
C-N,COC([NH])=O + NN[C]=S,4.338
C-H,[CH2]OC(=O)NC(=S)NN + [H],4.343
C-O,C[O] + NNC(=S)N[C]=O,4.426

CCC(C)(C)Br

bond,radicals formed,bond dissociation enthalpy (eV)
C-Br,CC[C](C)C + [Br],3.096
C-C,[CH2]C + C[C](C)Br,3.782
C-C,[CH3] + [CH2]C(C)(C)Br,3.789
C-C,CC[C](C)Br + [CH3],3.825
C-H,C[CH]C(C)(C)Br + [H],4.159
C-H,[CH2]C(C)(Br)CC + [H],4.327
C-H,[CH2]CC(C)(C)Br + [H],4.394

CC(CF)CS(C)(=O)=O

bond,radicals formed,bond dissociation enthalpy (eV)
C-S,CC(CF)C[S](=O)=O + [CH3],3.112
C-S,[CH2]C(C)CF + C[S](=O)=O,3.124
C-C,[CH3] + CS(=O)(=O)C[CH]CF,3.824
C-C,C[CH]CS(C)(=O)=O + [CH2]F,3.841
C-C,C[CH]CF + [CH2]S(C)(=O)=O,3.978
C-H,C[C](CF)CS(C)(=O)=O + [H],4.155
C-H,CC([CH]F)CS(C)(=O)=O + [H],4.353
C-H,CC([CH]S(C)(=O)=O)CF + [H],4.373
C-H,[CH2]C(CF)CS(C)(=O)=O + [H],4.448
C-H,[CH2]S(=O)(=O)CC(C)CF + [H],4.523
C-F,[CH2]C(C)CS(C)(=O)=O + [F],4.934

c1nc2c([nH]1)CC2

bond,radicals formed,bond dissociation enthalpy (eV)
C-H,[CH]1Cc2nc[nH]c21 + [H],4.002
C-H,[CH]1Cc2[nH]cnc21 + [H],4.142
C-H,[c]1nc2c([nH]1)CC2 + [H],5.039